Conformers, computed (isolated molecules, atoms numbered as in the SMILES, hydrogens last, ±0.1 kcal/mol):

CN(C[N+](=O)[O-])C(=O)CCN

| conformer | shape | relative energy (kcal/mol) |
| --- | --- | --- |
| 1 | C1-N2-C3-N4 -77°; N2-C3-N4-O5 -3°; C1-N2-C7-O8 168°; N2-C7-C9-C10 -176°; C7-C9-C10-N11 67° | 0.00 |
| 2 | C1-N2-C3-N4 -78°; N2-C3-N4-O5 -3°; C1-N2-C7-O8 169°; N2-C7-C9-C10 177°; C7-C9-C10-N11 -65° | 0.94 |
| 3 | C1-N2-C3-N4 -77°; N2-C3-N4-O5 -1°; C1-N2-C7-O8 167°; N2-C7-C9-C10 -177°; C7-C9-C10-N11 66° | 1.10 |
| 4 | C1-N2-C3-N4 -77°; N2-C3-N4-O5 177°; C1-N2-C7-O8 169°; N2-C7-C9-C10 180°; C7-C9-C10-N11 177° | 1.80 |

CN(C[N+](=O)[O-])C(=O)CCO

| conformer | shape | relative energy (kcal/mol) |
| --- | --- | --- |
| 1 | C1-N2-C3-N4 -78°; N2-C3-N4-O5 -2°; C1-N2-C7-O8 169°; N2-C7-C9-C10 178°; C7-C9-C10-O11 63°; hydrogen bond O11-H···O8 2.13 Å | 0.00 |
| 2 | C1-N2-C3-N4 -77°; N2-C3-N4-O5 177°; C1-N2-C7-O8 168°; N2-C7-C9-C10 -176°; C7-C9-C10-O11 -64°; hydrogen bond O11-H···O8 2.14 Å | 0.31 |

CN(C[N+](=O)[O-])C(=O)CCc1ccccc1

| conformer | shape | relative energy (kcal/mol) |
| --- | --- | --- |
| 1 | C1-N2-C3-N4 -82°; N2-C3-N4-O5 -177°; C1-N2-C7-O8 161°; N2-C7-C9-C10 108°; C7-C9-C10-C11 -71° | 0.00 |
| 2 | C1-N2-C3-N4 -77°; N2-C3-N4-O5 178°; C1-N2-C7-O8 164°; N2-C7-C9-C10 -167°; C7-C9-C10-C11 74° | 0.39 |
| 3 | C1-N2-C3-N4 -77°; N2-C3-N4-O5 177°; C1-N2-C7-O8 168°; N2-C7-C9-C10 -179°; C7-C9-C10-C11 -180° | 0.39 |

CN(C[N+](=O)[O-])C(=O)CS(C)(=O)=O

| conformer | shape | relative energy (kcal/mol) |
| --- | --- | --- |
| 1 | C1-N2-C3-N4 -80°; N2-C3-N4-O5 -3°; C1-N2-C7-O8 175°; N2-C7-C9-S10 -91°; C7-C9-S10-C11 -63° | 0.00 |
| 2 | C1-N2-C3-N4 83°; N2-C3-N4-O5 6°; C1-N2-C7-O8 -167°; N2-C7-C9-S10 -87°; C7-C9-S10-C11 -48° | 0.07 |
| 3 | C1-N2-C3-N4 -83°; N2-C3-N4-O5 160°; C1-N2-C7-O8 -10°; N2-C7-C9-S10 86°; C7-C9-S10-C11 57° | 0.16 |
| 4 | C1-N2-C3-N4 -69°; N2-C3-N4-O5 -15°; C1-N2-C7-O8 -1°; N2-C7-C9-S10 -89°; C7-C9-S10-C11 -40° | 0.63 |